# Geometry and vibrations of OB(O)OC[C@@H](F)[C@@H]1CCNC1, C6H13BFNO3, computed (gas phase, Å, at the energy minimum)

25
OB(O)OC[C@@H](F)[C@@H]1CCNC1
O -3.2217 -0.0454 -1.2677
B -3.5123 -0.4453 -0.0025
O -4.7877 -0.8451 0.2539
O -2.6139 -0.4637 1.0447
C -1.3698 0.2009 0.9854
C -0.2722 -0.6631 0.4136
F -0.5061 -0.8117 -0.9713
C 1.1187 -0.0979 0.6027
C 1.3238 1.2842 -0.0540
C 2.6604 1.1387 -0.7937
N 2.7317 -0.2598 -1.2124
C 2.2031 -0.9909 -0.0625
H -2.2804 -0.0381 -1.4505
H -4.9094 -1.0397 1.1833
H -1.4453 1.1255 0.4080
H -1.0982 0.4622 2.0084
H -0.3461 -1.6678 0.8322
H 1.2918 -0.0444 1.6792
H 0.5356 1.4746 -0.7831
H 1.3176 2.0985 0.6689
H 3.4934 1.3345 -0.1156
H 2.7568 1.8052 -1.6476
H 2.0946 -0.3908 -1.9896
H 3.0182 -1.1603 0.6416
H 1.8173 -1.9606 -0.3716

Frequencies (harmonic, cm-1): 36, 52, 63, 89, 128, 171, 221, 255, 277, 290, 338, 446, 501, 516, 531, 577, 582, 651, 682, 710, 807, 834, 863, 877, 886, 950, 966, 996, 1011, 1021, 1024, 1070, 1078, 1126, 1140, 1153, 1178, 1193, 1229, 1278, 1304, 1312, 1326, 1329, 1346, 1369, 1377, 1389, 1415, 1452, 1474, 1475, 1496, 1502, 1509, 1515, 3039, 3044, 3048, 3056, 3061, 3076, 3099, 3110, 3115, 3122, 3506, 3864, 3894
Zero-point energy: 132.1 kcal/mol
Entropy at 298.15 K (vibrations below 60 cm^-1 counted as 60): 458.1 J/(mol K)
Rotational constants (GHz): 2.498, 0.418, 0.408